## Computed reaction energies (isolated molecules, 298.15 K, ±0.6 kcal/mol)

reaction	reaction enthalpy (kcal/mol)
O=C1CC(S)CN1 + chlorine, ClCl ⇌ O=C1CC(S)(Cl)CN1 + hydrogen chloride, Cl	-27.9
O=C1CC(S)CN1Cl + chlorine, ClCl ⇌ O=C1CC(S)C(Cl)N1Cl + hydrogen chloride, Cl	-31.0
O=C1CC(S)CN1S + chlorine, ClCl ⇌ O=C1CC(S)C(Cl)N1S + hydrogen chloride, Cl	-32.4
O=C1CC([N+](=O)[O-])CN1 + chlorine, ClCl ⇌ O=C1CC([N+](=O)[O-])C(Cl)N1 + hydrogen chloride, Cl	-31.1
O=C1CCCN1C1CC1 + chlorine, ClCl ⇌ O=C1CCCN1C1CC1Cl + hydrogen chloride, Cl	-27.8
O=C1CCCN1F + chlorine, ClCl ⇌ O=C1CC(Cl)CN1F + hydrogen chloride, Cl	-27.7